A relaxed molecule, calculated positions (Å). Atoms in the order of the SMILES, hydrogens last

Positions:
C1 2.402 -2.360 1.384
S2 0.811 -1.745 1.941
O3 1.098 -0.706 2.956
C4 0.403 -0.819 0.416
Cl5 0.069 -1.989 -0.876
C6 -0.796 0.075 0.692
C7 -1.095 0.976 -0.446
C8 -2.140 1.086 -1.303
C9 -1.812 2.153 -2.203
C10 -0.593 2.601 -1.824
O11 -0.136 1.896 -0.752
H12 3.039 -1.505 1.163
H13 2.815 -2.929 2.213
H14 2.271 -2.999 0.514
H15 1.276 -0.234 0.132
H16 -0.561 0.653 1.588
H17 -1.669 -0.541 0.902
H18 -3.029 0.481 -1.295
H19 -2.405 2.531 -3.017
H20 0.056 3.376 -2.186

Bonds of each atom but hydrogen, with their lengths:
C1: S2 1.794, H12 1.089, H13 1.087, H14 1.087
S2: C1 1.794, O3 1.481, C4 1.830
O3: S2 1.481
C4: S2 1.830, Cl5 1.775, C6 1.521, H15 1.089
Cl5: C4 1.775
C6: C4 1.521, C7 1.482, H16 1.092, H17 1.089
C7: C6 1.482, C8 1.356, O11 1.364
C8: C7 1.356, C9 1.434, H18 1.075
C9: C8 1.434, C10 1.353, H19 1.076
C10: C9 1.353, O11 1.362, H20 1.074
O11: C7 1.364, C10 1.362

Double bond: S2=O3
Aromatic bonds: C7:C8, C7:O11, C8:C9, C9:C10, C10:O11

C4 [C@@H]: H15, Cl5, C6 clockwise seen from S2

SMILES: C[S@@](=O)[C@@H](Cl)Cc1ccco1